**Conformers, calculated (isolated molecules, atoms numbered as in the SMILES, hydrogens last, machine-learned potential, ±0.1 kcal/mol)**

C(=C/[C@@H]1CCC[C@H]2CC[C@@H]21)/c1ccncn1:

| conformer | shape | ΔE (kcal/mol) |
| --- | --- | --- |
| 1 | C1-C2-C3-C4 -158°; C2-C1-C11-C12 176°; C2 on C3 axial; C8 on C7 equatorial; C9 on C10 equatorial | 0.00 |
| 2 | C1-C2-C3-C4 -143°; C2-C1-C11-C12 -30°; C2 on C3 axial; C8 on C7 equatorial; C9 on C10 equatorial | 0.47 |
| 3 | C1-C2-C3-C4 -86°; C2-C1-C11-C12 -170°; C2 on C3 axial; C8 on C7 equatorial; C9 on C10 equatorial | 0.57 |
| 4 | C1-C2-C3-C4 -145°; C2-C1-C11-C12 50°; C2 on C3 axial; C8 on C7 equatorial; C9 on C10 equatorial | 2.45 |
| 5 | C1-C2-C3-C4 -97°; C2-C1-C11-C12 -163° | 3.85 |

C(=C\[C@@H]1CCC[C@@H]2CC[C@@H]21)/c1ccncn1:

| conformer | shape | ΔE (kcal/mol) |
| --- | --- | --- |
| 1 | C1-C2-C3-C4 -119°; C2-C1-C11-C12 179° | 0.00 |
| 2 | C1-C2-C3-C4 5°; C2-C1-C11-C12 -180° | 0.21 |
| 3 | C1-C2-C3-C4 -115°; C2-C1-C11-C12 12° | 0.73 |
| 4 | C1-C2-C3-C4 2°; C2-C1-C11-C12 -10° | 1.06 |
| 5 | C1-C2-C3-C4 4°; C2-C1-C11-C12 9° | 1.06 |

C(=C/[C@@H]1CCC[C@@H]2CC[C@@H]21)/c1nncc2ccccc12:

| conformer | shape | ΔE (kcal/mol) |
| --- | --- | --- |
| 1 | C1-C2-C3-C4 -99°; C2-C1-C11-N12 35° | 0.00 |
| 2 | C1-C2-C3-C4 -103°; C2-C1-C11-N12 43° | 0.05 |
| 3 | C1-C2-C3-C4 -157°; C2-C1-C11-N12 47° | 1.51 |
| 4 | C1-C2-C3-C4 -176°; C2-C1-C11-N12 -117° | 2.31 |
| 5 | C1-C2-C3-C4 3°; C2-C1-C11-N12 -85° | 3.32 |

C(=C/[C@@H]1CCC[C@H]2CC[C@@H]21)/c1nncc2ccccc12:

| conformer | shape | ΔE (kcal/mol) |
| --- | --- | --- |
| 1 | C1-C2-C3-C4 -145°; C2-C1-C11-N12 -32°; C2 on C3 axial; C8 on C7 equatorial; C9 on C10 equatorial | 0.00 |
| 2 | C1-C2-C3-C4 -170°; C2-C1-C11-N12 38°; C2 on C3 axial; C8 on C7 equatorial; C9 on C10 equatorial | 0.32 |
| 3 | C1-C2-C3-C4 -136°; C2-C1-C11-N12 -117°; C2 on C3 axial; C8 on C7 equatorial; C9 on C10 equatorial | 1.16 |
| 4 | C1-C2-C3-C4 -66°; C2-C1-C11-N12 -30°; C2 on C3 axial; C8 on C7 equatorial; C9 on C10 equatorial | 1.34 |
| 5 | C1-C2-C3-C4 -37°; C2-C1-C11-N12 118°; C2 on C3 axial; C8 on C7 equatorial; C9 on C10 equatorial | 2.54 |

C(=C/[C@@H]1CCC[C@H]2CC[C@H]21)/c1nncc2ccccc12:

| conformer | shape | ΔE (kcal/mol) |
| --- | --- | --- |
| 1 | C1-C2-C3-C4 -99°; C2-C1-C11-N12 39° | 0.00 |
| 2 | C1-C2-C3-C4 -113°; C2-C1-C11-N12 45° | 0.52 |
| 3 | C1-C2-C3-C4 -138°; C2-C1-C11-N12 -118° | 1.67 |
| 4 | C1-C2-C3-C4 104°; C2-C1-C11-N12 -92° | 2.15 |
| 5 | C1-C2-C3-C4 107°; C2-C1-C11-N12 73° | 2.36 |

C(=C/[C@@H]1CCC[C@@H]2CCCC[C@@H]21)/c1ccc2cn[nH]c2c1:

| conformer | shape | ΔE (kcal/mol) |
| --- | --- | --- |
| 1 | C1-C2-C3-C4 -165°; C2-C1-C13-C14 55°; C2 on C3 equatorial; C8 on C7 equatorial; C11 on C12 axial; C6 on C7 axial; C3 on C12 equatorial | 0.00 |
| 2 | C1-C2-C3-C4 -172°; C2-C1-C13-C14 52°; C2 on C3 equatorial; C8 on C7 equatorial; C11 on C12 axial; C6 on C7 axial; C3 on C12 equatorial | 0.04 |
| 3 | C1-C2-C3-C4 15°; C2-C1-C13-C14 82°; C2 on C3 equatorial; C8 on C7 equatorial; C11 on C12 axial; C6 on C7 axial; C3 on C12 equatorial | 2.08 |
| 4 | C1-C2-C3-C4 -122°; C2-C1-C13-C14 48° | 5.09 |
| 5 | C1-C2-C3-C4 -166°; C2-C1-C13-C14 -127° | 5.80 |